Conformers of N#C[C@@H]1COC[C@@H]2[C@H]1[N@]2CCO (computed, gas phase, atoms numbered as in the SMILES, hydrogens last, from a machine-learned potential, ±0.1 kcal/mol)

conformer: shape | ΔE (kcal/mol)
- 1: C8-N9-C10-C11 -171°; N9-C10-C11-O12 -57°; C10-C11-O12-H24 43°; hydrogen bond O12-H···N9 2.26 Å | 0.00
- 2: C8-N9-C10-C11 97°; N9-C10-C11-O12 57°; C10-C11-O12-H24 -43°; hydrogen bond O12-H···N9 2.25 Å | 0.13
- 3: C8-N9-C10-C11 98°; N9-C10-C11-O12 -62°; C10-C11-O12-H24 77° | 0.42
- 4: C8-N9-C10-C11 -176°; N9-C10-C11-O12 57°; C10-C11-O12-H24 -70° | 0.71